Geometry (computed, isolated molecules, Å, at the energy minimum)

21
C6H9BO5
O 0.0520 3.3597 1.2622
C 0.4868 2.2782 0.8637
H -1.7284 -3.3245 -2.4958
C -1.2063 -3.0492 -1.5900
H 0.9725 -0.2502 0.0121
H -1.1237 -3.8137 -0.8282
B 2.0509 2.2934 0.4613
H -0.4694 -2.1148 0.7515
H 3.6369 1.3766 -0.1541
O -2.2483 -1.0430 0.7800
O -0.0186 -2.2712 -1.7947
H -1.6436 -0.9007 -1.8003
C -0.0430 -0.0825 0.3487
H -1.4367 1.3146 1.1114
C -0.4186 1.1234 0.7930
H -2.1618 -0.7897 1.7016
O 2.6669 3.4881 0.5756
C -1.1480 -1.6486 -1.1915
H 2.0213 4.1323 0.8950
O 2.7161 1.1888 0.0438
C -0.9569 -1.2672 0.2547
SMILES: O=C(/C=C/[C@@H](O)[C@@H]1CO1)B(O)O

35
C15H11ClN6OS
C 1.6458 -0.2631 -1.0659
C -0.3216 0.4825 0.1987
N 3.1437 -1.9839 -0.8749
C -2.5601 -0.3912 -0.1360
C 0.7973 2.0897 -1.3851
H 0.2490 0.8785 2.2243
H -5.0627 -1.0436 3.4749
C -3.0746 -0.2580 3.9136
C 1.0155 0.9451 -0.3913
H -2.1954 0.2287 5.9585
S -3.4030 -0.2499 5.6396
C 2.0813 2.5578 -2.0524
H 2.4186 0.6783 0.9128
N 3.8468 -4.5363 -3.0407
C 1.7507 -1.7003 -2.7816
Cl 1.2504 -2.2368 -4.3224
N 1.1976 -0.6293 -2.2770
N 2.5869 -0.8942 -0.3692
C 2.7440 -2.4020 -2.0710
C -1.7504 0.0992 2.1074
C -1.3590 0.0200 -0.6528
N -3.9813 -0.7724 1.7571
H -3.3603 -0.7444 -0.7707
H -1.1987 -0.0142 -1.7209
C -4.1186 -0.7207 3.0523
O 1.8776 1.4194 0.6130
H 0.0693 1.7775 -2.1318
C -2.7782 -0.3591 1.2569
N -1.9174 0.1453 3.4629
H 2.8205 2.8438 -1.3081
H 1.8828 3.4186 -2.6879
C -0.5193 0.5191 1.5572
H 0.3494 2.9014 -0.8106
C 3.3634 -3.5842 -2.5953
H 2.5102 1.7786 -2.6835
SMILES: CC[C@@](O)(c1ccc2ncc(S)nc2c1)c1nnc(C#N)c(Cl)n1

31
C12H17NO
C -1.1344 -1.3403 -2.9308
C -2.2881 1.0818 2.8616
H 0.5869 2.3509 0.6193
H -2.3436 3.0720 3.6656
H 3.0792 -1.9685 0.1563
H 2.0135 0.1210 0.9634
H 2.6452 -1.6920 -2.3208
H -0.4991 3.8848 2.2297
H -0.5867 -1.1628 0.0791
C 1.3961 -0.7595 0.7665
C -1.6738 0.2243 1.9544
H 1.5155 -2.5987 -0.3402
N 0.3141 0.3731 -1.0792
C 0.0582 -0.2822 0.2044
H -1.0346 -0.6620 -3.7852
H -0.5269 0.8151 -1.4256
C -0.6315 0.6706 1.1448
H -3.0966 0.7208 3.4818
C 2.2396 -1.0035 -1.5809
C 2.0975 -1.6832 -0.2231
C -0.2154 1.9984 1.2529
H -2.0071 -0.8027 1.8719
H 1.0105 0.0953 -2.9877
C 0.8981 -0.4941 -2.0710
C -0.8296 2.8580 2.1560
H 1.2248 -1.2640 1.7185
H 2.9129 -0.1489 -1.5024
H -1.8020 -0.8818 -2.1950
H -1.5787 -2.2721 -3.2686
C -1.8665 2.4021 2.9644
O 0.1226 -1.6521 -2.3803
SMILES: CO[C@@H]1CCC[C@@H](c2ccccc2)N1

31
C12H17NO
H -1.4375 0.9044 -0.6929
C 0.4060 0.3489 -1.6120
O -1.5282 -2.9285 0.1923
C -0.3978 2.8011 0.6935
H 0.4440 -0.8511 -3.4108
H -0.7433 -4.3559 1.3745
C 1.8087 2.1204 2.2299
C 0.1681 3.7414 1.5499
H 0.0656 -4.2117 -0.1937
H 0.5671 -2.4049 -1.4872
C 1.2430 1.1843 1.3730
H 1.4061 0.0410 -1.2974
H -1.1582 -0.3352 -2.9165
H 1.7121 4.1279 2.9905
H -2.2483 -1.4302 -0.8804
H -0.2588 4.7320 1.6195
C 1.2734 3.4023 2.3203
C -0.4024 -2.0095 -1.7942
H 2.6664 1.8501 2.8300
H -1.1672 -0.6737 1.1261
C 0.1336 1.5177 0.5943
H -0.8921 -2.7533 -2.4235
C -0.4584 0.5173 -0.3644
H 0.3556 -2.9924 1.0706
C -1.2537 -1.7713 -0.5594
H -1.2639 3.0652 0.0995
H 0.4989 1.3130 -2.1138
H 1.6492 0.1844 1.3075
C -0.3890 -3.6528 0.6263
N -0.6030 -0.7839 0.2904
C -0.1960 -0.6969 -2.5418
SMILES: CO[C@@H]1CCC[C@H](c2ccccc2)N1

16
C4H5ClN4OS
N -2.9868 -1.8989 0.2522
O 0.5460 2.0045 0.8166
N -0.8300 -1.5646 0.7093
H -0.7851 2.0782 -1.0277
H 1.3487 -0.8882 1.5513
H 0.7612 -0.3311 -1.3150
H 0.0816 1.5648 -2.3040
H 2.2486 0.6025 1.9995
C -1.0074 -0.6643 -0.2213
N -1.9784 -2.2527 0.9539
C 0.0540 0.2663 -0.7395
Cl 3.1085 -0.4291 0.0573
N -0.5653 1.2621 -1.5897
C 1.8100 0.0276 1.1924
S -2.6007 -0.6552 -0.8002
C 0.7950 0.8781 0.4649
SMILES: N[C@@H](C(=O)CCl)c1nnns1

47
C15H26N2O4
O 1.6410 -2.0334 -0.4437
C 2.0144 2.3876 -3.6990
H -3.9520 -3.3789 0.5049
H -0.7542 1.3984 1.2000
H 1.6397 4.0985 -2.4571
H 1.1183 2.5531 -4.3130
H 1.0014 1.3972 1.1806
H -2.0071 0.3691 2.9155
N -0.1420 0.0274 -0.9410
H 2.8717 2.8017 -4.2253
C 0.1313 0.5317 2.9352
H -0.5306 -2.6090 -1.0427
C 1.4959 -1.0548 0.4712
C -1.4906 0.5011 -1.2113
H 0.5712 2.7693 -0.5895
H -1.3144 0.2399 4.5076
H 1.8378 0.6863 -0.9887
C 1.1718 0.3320 -2.9634
C 0.6776 2.3605 -1.5945
C -1.2387 -1.5923 3.4037
H -2.2182 -0.2767 -0.9939
C 1.8309 3.0307 -2.3370
C 0.1101 -0.3964 0.4455
O 2.3845 -0.7641 1.2299
H 0.2919 1.5010 3.4112
H 0.2646 0.4505 -3.5720
H 0.4901 -2.2279 2.2857
C -1.2413 -2.4338 -0.2500
C -1.1707 -0.0653 3.4701
N -2.3153 -3.1177 -0.3464
C -0.9505 -1.4553 0.8529
H -1.8815 -0.9163 1.0366
H -1.5743 0.7227 -2.2732
O -3.1971 -2.8272 0.7195
C -0.5935 -2.1993 2.1601
H 2.5346 -2.3784 -0.3168
H -0.2516 2.5710 -2.1295
C 0.1272 0.7930 1.4258
H -2.2827 -1.9065 3.4485
H 0.9846 -0.0876 3.2124
H -1.7745 1.4046 -0.6580
C 0.9135 0.8483 -1.5497
H 2.7569 2.9219 -1.7685
H -0.7448 -2.0147 4.2811
O 2.2564 0.9977 -3.5816
H -0.9175 -3.2353 2.0726
H 1.4256 -0.7241 -2.9245
SMILES: CN([C@@H]1CCCOC1)[C@@]1(C(=O)O)CCCCC[C@@H]1/C=N\O